## Calculated conformers (isolated molecules, atoms numbered as in the SMILES, hydrogens last, ±0.4 kJ/mol)

### COc1cc(N)c(C(C)(C)C)[nH]1

conformer: shape | energy above the lowest (kJ/mol)
1: C1-O2-C3-C4 0°; C4-C5-N6-H17 -142°; C5-C7-C8-C9 174° | 0.00
2: C1-O2-C3-C4 -2°; C4-C5-N6-H17 -24°; C5-C7-C8-C9 -14° | 0.69
3: C1-O2-C3-C4 177°; C4-C5-N6-H17 127°; C5-C7-C8-C9 -175° | 14.97

### CC(C)N1CC[C@H](CN)CC1=O

1: C1-C2-N4-C5 52°; C6-C7-C8-N9 64°; C7-C8-N9-H27 70° | 0.00
2: C1-C2-N4-C5 53°; C6-C7-C8-N9 178°; C7-C8-N9-H27 62° | 2.15
3: C1-C2-N4-C5 -73°; C6-C7-C8-N9 64°; C7-C8-N9-H27 57° | 2.41
4: C1-C2-N4-C5 -73°; C6-C7-C8-N9 -58°; C7-C8-N9-H27 -164° | 2.92
5: C1-C2-N4-C5 -68°; C6-C7-C8-N9 179°; C7-C8-N9-H27 -68° | 3.14

### C=CCCOC(=N)CC=C

1: C1-C2-C3-C4 -119°; C2-C3-C4-O5 -63°; C3-C4-O5-C6 179°; C4-O5-C6-N7 2°; O5-C6-C8-C9 -164° | 0.00
2: C1-C2-C3-C4 115°; C2-C3-C4-O5 177°; C3-C4-O5-C6 -82°; C4-O5-C6-N7 -2°; O5-C6-C8-C9 162° | 0.42
3: C1-C2-C3-C4 -117°; C2-C3-C4-O5 -176°; C3-C4-O5-C6 179°; C4-O5-C6-N7 1°; O5-C6-C8-C9 -163° | 0.44
4: C1-C2-C3-C4 121°; C2-C3-C4-O5 -54°; C3-C4-O5-C6 -77°; C4-O5-C6-N7 -4°; O5-C6-C8-C9 163° | 0.57
5: C1-C2-C3-C4 124°; C2-C3-C4-O5 -52°; C3-C4-O5-C6 -76°; C4-O5-C6-N7 -2°; O5-C6-C8-C9 -163° | 0.77

### COC(=O)Cn1nncc1C(N)=O

1: C1-O2-C3-O4 -1°; O2-C3-C5-N6 -175°; C3-C5-N6-N7 -114°; C9-C10-C11-N12 17°; C10-C11-N12-H20 174° | 0.00
2: C1-O2-C3-O4 3°; O2-C3-C5-N6 11°; C3-C5-N6-N7 -111°; C9-C10-C11-N12 0°; C10-C11-N12-H20 -5° | 5.05
3: C1-O2-C3-O4 -1°; O2-C3-C5-N6 148°; C3-C5-N6-N7 -94°; C9-C10-C11-N12 146°; C10-C11-N12-H20 -25°; hydrogen bond N12-H···O4 2.00 Å | 10.09

### CSCOC(=O)N(C[C@H]1OCCS1)c1oc(CCO)nc1C#N

1: C1-S2-C3-O4 68°; S2-C3-O4-C5 150°; C3-O4-C5-O6 -9°; O4-C5-N7-C8 177°; C5-N7-C8-C9 86°; hydrogen bond O19-H···N20 2.20 Å | 0.00
2: C1-S2-C3-O4 68°; S2-C3-O4-C5 82°; C3-O4-C5-O6 11°; O4-C5-N7-C8 -168°; C5-N7-C8-C9 65°; hydrogen bond O19-H···N20 2.20 Å | 4.61
3: C1-S2-C3-O4 -67°; S2-C3-O4-C5 -144°; C3-O4-C5-O6 9°; O4-C5-N7-C8 180°; C5-N7-C8-C9 -110°; hydrogen bond O19-H···N20 2.21 Å | 8.64
4: C1-S2-C3-O4 87°; S2-C3-O4-C5 74°; C3-O4-C5-O6 1°; O4-C5-N7-C8 -177°; C5-N7-C8-C9 -94° | 15.46
5: C1-S2-C3-O4 -69°; S2-C3-O4-C5 -103°; C3-O4-C5-O6 2°; O4-C5-N7-C8 176°; C5-N7-C8-C9 -99° | 16.60

### Sc1c[nH]c2cc(Br)ccc12

conformer: shape; energy above the lowest (kJ/mol)
1: H12-S1-C2-C3 106°; 0.00
2: H12-S1-C2-C3 -1°; 10.06